# Calculated tautomeric equilibria (gas phase, 298.15 K, ±0.3 kcal/mol)

tautomer A: tautomer B, ΔH (A to B) (kcal/mol), ΔG (A to B) (kcal/mol), B at equilibrium (%)
N=C(O)CO[SiH3]: NC(=O)CO[SiH3], -12.2, -12.7, >99
NC(O)=CO[SiH3]: NC(=O)CO[SiH3], -24.2, -24.6, >99